## Enthalpies of homolysis, computed (gas phase, 298.15 K, machine-learned potential, ±0.02 eV)

### C=CC(=C)C#CC

| bond | radicals formed | enthalpy of homolysis (eV) |
| --- | --- | --- |
| C-C | [CH]=C + C=[C]C#CC | 4.567 |
| C-C | C=[C]C=C + [C]#CC | 5.549 |
| C-C | [C]#CC(=C)C=C + [CH3] | 5.375 |
| C-H | [CH]=CC(=C)C#CC + [H] | 4.878 |
| C-H | C=[C]C(=C)C#CC + [H] | 4.524 |
| C-H | [CH]=C(C#CC)C=C + [H] | 4.918 |
| C-H | [CH2]C#CC(=C)C=C + [H] | 3.833 |

### Cc1ncccc1C(=O)O

| bond | radicals formed | enthalpy of homolysis (eV) |
| --- | --- | --- |
| C-C | [CH3] + O=C(O)c1[c]nccc1 | 4.310 |
| C-C | Cc1[c]cccn1 + O=[C]O | 4.536 |
| C-O | Cc1ncccc1[C]=O + [OH] | 4.691 |
| C-H | [CH2]c1ncccc1C(=O)O + [H] | 3.952 |
| C-H | Cc1n[c]ccc1C(=O)O + [H] | 4.641 |
| C-H | Cc1nc[c]cc1C(=O)O + [H] | 4.934 |
| C-H | Cc1ncc[c]c1C(=O)O + [H] | 4.895 |
| O-H | Cc1ncccc1C([O])=O + [H] | 4.721 |

### C#CCC1CC1CC

| bond | radicals formed | enthalpy of homolysis (eV) |
| --- | --- | --- |
| C-C | [C]#C + [CH2]C1CC1CC | 5.292 |
| C-C | C#C[CH2] + CCC1[CH]C1 | 3.803 |
| C-C | C#CCC1[CH]C1 + [CH2]C | 4.260 |
| C-C | C#CCC1CC1[CH2] + [CH3] | 3.764 |
| C-H | [C]#CCC1CC1CC + [H] | 5.772 |
| C-H | C#C[CH]C1CC1CC + [H] | 3.732 |
| C-H | C#CC[C]1CC1CC + [H] | 4.648 |
| C-H | C#CCC1[CH]C1CC + [H] | 4.721 |
| C-H | C#CCC1C[C]1CC + [H] | 4.615 |
| C-H | C#CCC1CC1[CH]C + [H] | 4.215 |
| C-H | C#CCC1CC1C[CH2] + [H] | 4.398 |